Acidities (computed, gas phase, 298.15 K, ±0.5 kcal/mol):

**NCCC(=O)NCO**

| ion formed | atom | deprotonation enthalpy (kcal/mol) |
| --- | --- | --- |
| NCCC(=O)[N-]CO | N | 351.5 |
| NCCC(=O)NC[O-] | O | 362.3 |
| NC[CH-]C(=O)NCO | C | 366.4 |

**NCCC(=O)NCS**

| ion formed | atom | deprotonation enthalpy (kcal/mol) |
| --- | --- | --- |
| NCCC(=O)NC[S-] | S | 343.9 |
| NCCC(=O)[N-]CS | N | 349.9 |
| NC[CH-]C(=O)NCS | C | 367.2 |

**NCCNC(=O)CBr**

| ion formed | atom | deprotonation enthalpy (kcal/mol) |
| --- | --- | --- |
| NCC[N-]C(=O)CBr | N | 350.2 |
| NCCNC(=O)[CH-]Br | C | 365.2 |

**NCCNC(=O)CC=O**

| ion formed | atom | deprotonation enthalpy (kcal/mol) |
| --- | --- | --- |
| NCCNC(=O)[CH-]C=O | C | 334.4 |
| NCC[N-]C(=O)CC=O | N | 349.1 |

**NCCNC(=O)CCN**

| ion formed | atom | deprotonation enthalpy (kcal/mol) |
| --- | --- | --- |
| NCC[N-]C(=O)CCN | N | 353.5 |
| NC[CH-]C(=O)NCCN | C | 373.3 |
| [NH-]CCNC(=O)CCN | N | 381.5 |

**NCCNC(=O)CCl**

| ion formed | atom | deprotonation enthalpy (kcal/mol) |
| --- | --- | --- |
| NCC[N-]C(=O)CCl | N | 352.6 |
| NCCNC(=O)[CH-]Cl | C | 364.7 |
| [NH-]CCNC(=O)CCl | N | 383.5 |

**NCCNC(=O)CF**

| ion formed | atom | deprotonation enthalpy (kcal/mol) |
| --- | --- | --- |
| NCC[N-]C(=O)CF | N | 354.3 |
| NCCNC(=O)[CH-]F | C | 373.6 |
| [NH-]CCNC(=O)CF | N | 380.6 |

**NCCNC(=O)CN**

| ion formed | atom | deprotonation enthalpy (kcal/mol) |
| --- | --- | --- |
| NCC[N-]C(=O)CN | N | 355.4 |
| N[CH-]C(=O)NCCN | C | 374.7 |
| [NH-]CCNC(=O)CN | N | 379.3 |